Conformers (calculated, isolated molecules, atoms numbered as in the SMILES, hydrogens last, ±0.4 kJ/mol):

C=C[C@@H](NC(C)=O)S/C=C/NC(C)=O

conformer: shape | energy above the lowest (kJ/mol)
1: C1-C2-C3-N4 6°; C2-C3-N4-C5 -142°; C3-N4-C5-C6 -167°; C2-C3-S8-C9 173°; C3-S8-C9-C10 93° | 0.0
2: C1-C2-C3-N4 131°; C2-C3-N4-C5 -146°; C3-N4-C5-C6 -169°; C2-C3-S8-C9 -178°; C3-S8-C9-C10 92° | 4.0
3: C1-C2-C3-N4 123°; C2-C3-N4-C5 -134°; C3-N4-C5-C6 -176°; C2-C3-S8-C9 175°; C3-S8-C9-C10 -121° | 16.2
4: C1-C2-C3-N4 127°; C2-C3-N4-C5 62°; C3-N4-C5-C6 178°; C2-C3-S8-C9 -35°; C3-S8-C9-C10 116° | 22.0

O=C(/C=C/[C@@H](O)Br)c1ccc(F)cc1

1: O1-C2-C3-C4 -13°; C3-C4-C5-O6 -3°; C4-C5-O6-H18 -179°; O1-C2-C8-C9 165° | 0.0
2: O1-C2-C3-C4 -147°; C3-C4-C5-O6 1°; C4-C5-O6-H18 -177°; O1-C2-C8-C9 25° | 3.3
3: O1-C2-C3-C4 148°; C3-C4-C5-O6 132°; C4-C5-O6-H18 -179°; O1-C2-C8-C9 -26° | 5.0
4: O1-C2-C3-C4 148°; C3-C4-C5-O6 -5°; C4-C5-O6-H18 -179°; O1-C2-C8-C9 -29° | 6.5
5: O1-C2-C3-C4 -150°; C3-C4-C5-O6 126°; C4-C5-O6-H18 56°; O1-C2-C8-C9 -147° | 9.8

O=CN(Cc1ccccc1)C[N+](=O)[O-]

1: O1-C2-N3-C4 173°; C2-N3-C4-C5 132°; N3-C4-C5-C6 119°; C2-N3-C11-N12 93°; N3-C11-N12-O13 -6° | 0.0
2: O1-C2-N3-C4 6°; C2-N3-C4-C5 -127°; N3-C4-C5-C6 68°; C2-N3-C11-N12 -96°; N3-C11-N12-O13 -165° | 1.8
3: O1-C2-N3-C4 -7°; C2-N3-C4-C5 134°; N3-C4-C5-C6 -70°; C2-N3-C11-N12 95°; N3-C11-N12-O13 165° | 1.9
4: O1-C2-N3-C4 -6°; C2-N3-C4-C5 130°; N3-C4-C5-C6 123°; C2-N3-C11-N12 95°; N3-C11-N12-O13 -17° | 2.0
5: O1-C2-N3-C4 177°; C2-N3-C4-C5 125°; N3-C4-C5-C6 113°; C2-N3-C11-N12 -89°; N3-C11-N12-O13 -162° | 7.1